Electron affinities of radicals, calculated (isolated molecules, 298.15 K, ±0.5 kcal/mol)

| radical | anion | electron affinity (kcal/mol) |
| --- | --- | --- |
| [O]Cc1cccc(NCF)c1 | [O-]Cc1cccc(NCF)c1 | 51.3 |
| OCc1cccc([N]CF)c1 | OCc1cccc([N-]CF)c1 | 52.2 |
| [O]CC12CSCNC1(C(=O)O)CCO2 | O=C(O)C12CCOC1(C[O-])CSCN2 | 64.4 |
| [O]C(=O)c1cnccc1C(F)(F)F | O=C([O-])c1cnccc1C(F)(F)F | 94.2 |